**Isomers, computed (gas phase, 298.15 K, ±1.1 kJ/mol)**

C10H21BN4O3:

isomer	ΔH relative to the lowest isomer listed (kJ/mol)
O=C(NC1CCC1)N[C@H]1NCCNC[C@H]1B(O)O	0
O=C(NC1CCC1)N[C@H]1NCCNC[C@@H]1B(O)O	12

C9H17NO2S:

isomer	ΔH relative to the lowest isomer listed (kJ/mol)
CS(=O)(=O)[C@H]1CC[C@@H]2CNCC[C@@H]21	0
CS(=O)(=O)[C@H]1CC[C@H]2CNCC[C@@H]21	1
CS(=O)(=O)[C@H]1CC[C@H]2CNCC[C@H]21	7
CS(=O)(=O)[C@H]1CC[C@@H]2CNCC[C@H]21	10